Bond dissociation enthalpies, calculated (gas phase, 298.15 K, ±0.017 eV)

CN=NCCl

| bond | radicals formed | bond dissociation enthalpy (eV) |
| --- | --- | --- |
| C-H | [CH2]N=NCCl + [H] | 3.781 |
| C-H | CN=N[CH]Cl + [H] | 3.637 |
| C-Cl | [CH2]N=NC + [Cl] | 3.047 |
| C-N | [CH3] + [N]=NCCl | 2.357 |
| C-N | CN=[N] + [CH2]Cl | 2.180 |

CN=NCF

| bond | radicals formed | bond dissociation enthalpy (eV) |
| --- | --- | --- |
| C-F | [CH2]N=NC + [F] | 4.346 |
| C-H | [CH2]N=NCF + [H] | 3.820 |
| C-H | CN=N[CH]F + [H] | 3.616 |
| C-N | CN=[N] + [CH2]F | 2.403 |
| C-N | [CH3] + [N]=NCF | 2.382 |